Conformers, computed (gas phase, atoms numbered as in the SMILES, hydrogens last, machine-learned potential, ±0.004 eV)

O=C(N[C@@H]1CCCCN1)N[C@@]12CC[C@@H]1[C@@H](Cl)COC2

{"conformer": "1", "shape": "O1-C2-N3-C4 154°; C2-N3-C4-C5 -161°; O1-C2-N10-C11 4°; C2-N10-C11-C12 59°; hydrogen bond N10-H···N9 2.06 Å", "energy_above_the_lowest_ev": 0.000}
{"conformer": "2", "shape": "O1-C2-N3-C4 -13°; C2-N3-C4-C5 -80°; O1-C2-N10-C11 -11°; C2-N10-C11-C12 64°", "energy_above_the_lowest_ev": 0.010}
{"conformer": "3", "shape": "O1-C2-N3-C4 156°; C2-N3-C4-C5 -69°; O1-C2-N10-C11 11°; C2-N10-C11-C12 66°", "energy_above_the_lowest_ev": 0.140}
{"conformer": "4", "shape": "O1-C2-N3-C4 -15°; C2-N3-C4-C5 60°; O1-C2-N10-C11 -9°; C2-N10-C11-C12 -154°", "energy_above_the_lowest_ev": 0.188}
{"conformer": "5", "shape": "O1-C2-N3-C4 135°; C2-N3-C4-C5 167°; O1-C2-N10-C11 4°; C2-N10-C11-C12 -161°; hydrogen bond N10-H···N9 2.26 Å", "energy_above_the_lowest_ev": 0.192}

O=C(N[C@@H]1CCCCN1)N[C@@]12CC[C@H]1[C@@H](Cl)COC2

{"conformer": "1", "shape": "O1-C2-N3-C4 -10°; C2-N3-C4-C5 -84°; O1-C2-N10-C11 -13°; C2-N10-C11-C12 77°; N3 on C4 equatorial; N10 on C11 axial; C12 on C11 equatorial; C13 on C14 equatorial; Cl16 on C15 axial", "energy_above_the_lowest_ev": 0.000}
{"conformer": "2", "shape": "O1-C2-N3-C4 13°; C2-N3-C4-C5 -76°; O1-C2-N10-C11 8°; C2-N10-C11-C12 70°", "energy_above_the_lowest_ev": 0.136}
{"conformer": "3", "shape": "O1-C2-N3-C4 -11°; C2-N3-C4-C5 72°; O1-C2-N10-C11 -2°; C2-N10-C11-C12 77°; hydrogen bond N9-H···O1 2.27 Å", "energy_above_the_lowest_ev": 0.138}
{"conformer": "4", "shape": "O1-C2-N3-C4 -15°; C2-N3-C4-C5 -74°; O1-C2-N10-C11 166°; C2-N10-C11-C12 78°; N3 on C4 equatorial; N10 on C11 axial; C12 on C11 equatorial; C13 on C14 equatorial; Cl16 on C15 axial", "energy_above_the_lowest_ev": 0.169}

O=C(N[C@@H]1CCCCN1)N[C@@]12CC[C@H]1[C@H](Cl)COC2

{"conformer": "1", "shape": "O1-C2-N3-C4 148°; C2-N3-C4-C5 -166°; O1-C2-N10-C11 -8°; C2-N10-C11-C12 74°; N3 on C4 axial; N10 on C11 axial; C12 on C11 equatorial; C13 on C14 equatorial; Cl16 on C15 equatorial; hydrogen bond N10-H···N9 1.98 Å", "energy_above_the_lowest_ev": 0.000}
{"conformer": "2", "shape": "O1-C2-N3-C4 158°; C2-N3-C4-C5 -164°; O1-C2-N10-C11 12°; C2-N10-C11-C12 71°; hydrogen bond N10-H···N9 2.03 Å", "energy_above_the_lowest_ev": 0.070}
{"conformer": "3", "shape": "O1-C2-N3-C4 16°; C2-N3-C4-C5 -75°; O1-C2-N10-C11 -13°; C2-N10-C11-C12 74°; N3 on C4 axial; N10 on C11 axial; C12 on C11 equatorial; C13 on C14 equatorial; Cl16 on C15 equatorial", "energy_above_the_lowest_ev": 0.163}
{"conformer": "4", "shape": "O1-C2-N3-C4 12°; C2-N3-C4-C5 -75°; O1-C2-N10-C11 8°; C2-N10-C11-C12 69°; N3 on C4 axial; N10 on C11 axial; C12 on C11 equatorial; C13 on C14 equatorial; Cl16 on C15 equatorial", "energy_above_the_lowest_ev": 0.211}

O=C(N[C@@H]1CCCCN1)N[C@@H]1[C@@H]2CCOC[C@@H]2CCN[C@@H]2CC[C@@H]12

{"conformer": "1", "shape": "O1-C2-N3-C4 149°; C2-N3-C4-C5 -159°; O1-C2-N10-C11 -2°; C2-N10-C11-C12 -120°; hydrogen bond N10-H···N9 2.03 Å", "energy_above_the_lowest_ev": 0.000}
{"conformer": "2", "shape": "O1-C2-N3-C4 14°; C2-N3-C4-C5 -76°; O1-C2-N10-C11 -13°; C2-N10-C11-C12 -136°; hydrogen bond N10-H···O15 1.93 Å", "energy_above_the_lowest_ev": 0.150}
{"conformer": "3", "shape": "O1-C2-N3-C4 12°; C2-N3-C4-C5 -70°; O1-C2-N10-C11 12°; C2-N10-C11-C12 -105°", "energy_above_the_lowest_ev": 0.338}
{"conformer": "4", "shape": "O1-C2-N3-C4 -151°; C2-N3-C4-C5 50°; O1-C2-N10-C11 4°; C2-N10-C11-C12 -147°; hydrogen bond N10-H···N9 2.04 Å", "energy_above_the_lowest_ev": 0.381}
{"conformer": "5", "shape": "O1-C2-N3-C4 -11°; C2-N3-C4-C5 70°; O1-C2-N10-C11 -161°; C2-N10-C11-C12 -116°; hydrogen bond N9-H···O1 2.27 Å", "energy_above_the_lowest_ev": 0.413}

O=C(N[C@@H]1CCCCN1)N[C@@H]1[C@@H]2CCOC[C@@H]2CCN[C@H]2CC[C@@H]12

{"conformer": "1", "shape": "O1-C2-N3-C4 152°; C2-N3-C4-C5 -159°; O1-C2-N10-C11 3°; C2-N10-C11-C12 -135°; N3 on C4 equatorial; C11 on C12 equatorial; C18 on C17 axial; hydrogen bond N10-H···N9 2.07 Å", "energy_above_the_lowest_ev": 0.000}
{"conformer": "2", "shape": "O1-C2-N3-C4 11°; C2-N3-C4-C5 -74°; O1-C2-N10-C11 11°; C2-N10-C11-C12 -136°; N3 on C4 equatorial; C11 on C12 equatorial; C18 on C17 axial", "energy_above_the_lowest_ev": 0.169}
{"conformer": "3", "shape": "O1-C2-N3-C4 -11°; C2-N3-C4-C5 72°; O1-C2-N10-C11 -7°; C2-N10-C11-C12 -77°; N3 on C4 equatorial; C11 on C12 equatorial; C18 on C17 axial; hydrogen bond N9-H···O1 2.25 Å", "energy_above_the_lowest_ev": 0.170}

O=C(N[C@@H]1CCCCN1)N[C@@H]1[C@@H]2CCOC[C@H]2CCN[C@@H]2CC[C@H]12

{"conformer": "1", "shape": "O1-C2-N3-C4 12°; C2-N3-C4-C5 -172°; O1-C2-N10-C11 10°; C2-N10-C11-C12 -128°; hydrogen bond N10-H···N20 2.15 Å", "energy_above_the_lowest_ev": 0.000}
{"conformer": "2", "shape": "O1-C2-N3-C4 17°; C2-N3-C4-C5 -176°; O1-C2-N10-C11 1°; C2-N10-C11-C12 -110°; hydrogen bond N10-H···N20 2.18 Å", "energy_above_the_lowest_ev": 0.278}
{"conformer": "3", "shape": "O1-C2-N3-C4 -14°; C2-N3-C4-C5 -84°; O1-C2-N10-C11 -8°; C2-N10-C11-C12 -93°; hydrogen bond N10-H···N20 2.21 Å", "energy_above_the_lowest_ev": 0.500}